**Calculated bond strengths of N#CC(CCO)C(=O)NCCc1ccccc1 (isolated molecules, 298.15 K, from a machine-learned potential, ±0.6 kcal/mol)**

| bond | radicals formed | bond dissociation enthalpy (kcal/mol) |
| --- | --- | --- |
| C-C | [CH2]NC(=O)C(C#N)CCO + [CH2]c1ccccc1 | 75.1 |
| C-C | N#C[CH]CCO + O=[C]NCCc1ccccc1 | 81.6 |
| C-C | N#C[CH]C(=O)NCCc1ccccc1 + [CH2]CO | 83.6 |
| C-C | [CH2]C(C#N)C(=O)NCCc1ccccc1 + [CH2]O | 90.9 |
| C-H | N#CC(CCO)C(=O)NC[CH]c1ccccc1 + [H] | 91.2 |
| C-H | N#C[C](CCO)C(=O)NCCc1ccccc1 + [H] | 92.1 |
| C-H | N#CC(C[CH]O)C(=O)NCCc1ccccc1 + [H] | 94.6 |
| C-H | N#CC(CCO)C(=O)N[CH]Cc1ccccc1 + [H] | 95.0 |
| C-O | [CH2]CC(C#N)C(=O)NCCc1ccccc1 + [OH] | 97.7 |
| C-H | N#CC([CH]CO)C(=O)NCCc1ccccc1 + [H] | 99.4 |
| C-N | N#CC(CCO)C([NH])=O + [CH2]Cc1ccccc1 | 102.7 |
| C-N | N#CC([C]=O)CCO + [NH]CCc1ccccc1 | 103.4 |
| C-C | [CH2]CNC(=O)C(C#N)CCO + [c]1ccccc1 | 106.3 |
| O-H | N#CC(CC[O])C(=O)NCCc1ccccc1 + [H] | 108.0 |
| N-H | N#CC(CCO)C(=O)[N]CCc1ccccc1 + [H] | 112.6 |
| C-H | N#CC(CCO)C(=O)NCCc1cc[c]cc1 + [H] | 113.0 |
| C-H | N#CC(CCO)C(=O)NCCc1[c]cccc1 + [H] | 113.2 |
| C-C | [C]#N + O=C([CH]CCO)NCCc1ccccc1 | 113.4 |
| C-H | N#CC(CCO)C(=O)NCCc1c[c]ccc1 + [H] | 113.4 |